Conformers (computed, isolated molecules, atoms numbered as in the SMILES, hydrogens last, machine-learned potential, ±0.1 kcal/mol)

C=CCOC(=S)CCC

conformer  shape                                                                                     relative energy (kcal/mol)
1          C1-C2-C3-O4 -124°; C2-C3-O4-C5 -178°; C3-O4-C5-S6 0°; O4-C5-C7-C8 78°; C5-C7-C8-C9 -178°  0.00
2          C1-C2-C3-O4 123°; C2-C3-O4-C5 178°; C3-O4-C5-S6 0°; O4-C5-C7-C8 80°; C5-C7-C8-C9 -178°    0.03
3          C1-C2-C3-O4 125°; C2-C3-O4-C5 178°; C3-O4-C5-S6 0°; O4-C5-C7-C8 -64°; C5-C7-C8-C9 -62°    0.08
4          C1-C2-C3-O4 124°; C2-C3-O4-C5 179°; C3-O4-C5-S6 1°; O4-C5-C7-C8 63°; C5-C7-C8-C9 61°      0.10
5          C1-C2-C3-O4 -1°; C2-C3-O4-C5 179°; C3-O4-C5-S6 0°; O4-C5-C7-C8 78°; C5-C7-C8-C9 -179°     0.16

C=Cc1c(C(=O)OCNO)ccc(COP(C)C)c1N(C)C

conformer  shape                                                                                        relative energy (kcal/mol)
1          C1-C2-C3-C4 -100°; C3-C4-C5-O6 164°; C4-C5-O7-C8 180°; C5-O7-C8-N9 -164°; O7-C8-N9-O10 -60°  0.00
2          C1-C2-C3-C4 116°; C3-C4-C5-O6 28°; C4-C5-O7-C8 -177°; C5-O7-C8-N9 -71°; O7-C8-N9-O10 -58°    0.22
3          C1-C2-C3-C4 44°; C3-C4-C5-O6 50°; C4-C5-O7-C8 178°; C5-O7-C8-N9 -87°; O7-C8-N9-O10 -85°      1.31
4          C1-C2-C3-C4 45°; C3-C4-C5-O6 -126°; C4-C5-O7-C8 -177°; C5-O7-C8-N9 177°; O7-C8-N9-O10 60°    1.48
5          C1-C2-C3-C4 97°; C3-C4-C5-O6 -151°; C4-C5-O7-C8 179°; C5-O7-C8-N9 177°; O7-C8-N9-O10 83°     1.78

COC(=O)N1C[C@@H](C(N)=O)[C@@H](/C=N/c2ccccc2)[C@H]2C[C@H]21

conformer  shape                                                                                                                       relative energy (kcal/mol)
1          C1-O2-C3-O4 -1°; O2-C3-N5-C6 180°; C6-C7-C8-N9 -26°; C7-C8-N9-H29 21°; C7-C11-C12-N13 -88°; hydrogen bond N9-H···O4 2.03 Å  0.00
2          C1-O2-C3-O4 -1°; O2-C3-N5-C6 177°; C6-C7-C8-N9 44°; C7-C8-N9-H29 172°; C7-C11-C12-N13 0°; hydrogen bond N9-H···N13 2.09 Å   3.66
3          C1-O2-C3-O4 1°; O2-C3-N5-C6 -3°; C6-C7-C8-N9 46°; C7-C8-N9-H29 171°; C7-C11-C12-N13 -2°; hydrogen bond N9-H···N13 2.07 Å    4.53
4          C1-O2-C3-O4 -2°; O2-C3-N5-C6 8°; C6-C7-C8-N9 36°; C7-C8-N9-H29 172°; C7-C11-C12-N13 6°; hydrogen bond N9-H···N13 2.16 Å     6.21

N[C@@H](OC(F)(F)F)c1nccn1/C=C/[C@H]1CN1

conformer  shape                                                                                                                          relative energy (kcal/mol)
1          H18-N1-C2-O3 58°; N1-C2-O3-C4 -146°; C2-O3-C4-F5 -54°; N1-C2-C8-N9 -99°; C11-N12-C13-C14 -20°                                  0.00
2          H18-N1-C2-O3 -113°; N1-C2-O3-C4 74°; C2-O3-C4-F5 -163°; N1-C2-C8-N9 -9°; C11-N12-C13-C14 -12°; hydrogen bond N1-H···N9 2.26 Å  0.68
3          H18-N1-C2-O3 58°; N1-C2-O3-C4 -164°; C2-O3-C4-F5 -68°; N1-C2-C8-N9 112°; C11-N12-C13-C14 -29°                                  0.82
4          H18-N1-C2-O3 62°; N1-C2-O3-C4 -94°; C2-O3-C4-F5 54°; N1-C2-C8-N9 111°; C11-N12-C13-C14 -24°                                    0.87
5          H18-N1-C2-O3 -66°; N1-C2-O3-C4 -153°; C2-O3-C4-F5 59°; N1-C2-C8-N9 110°; C11-N12-C13-C14 -24°                                  1.25

N[C@@H](OC(F)(F)F)c1nccn1/C=C\[C@H]1CN1

conformer  shape                                                                                           relative energy (kcal/mol)
1          H18-N1-C2-O3 49°; N1-C2-O3-C4 -150°; C2-O3-C4-F5 -62°; N1-C2-C8-N9 -46°; C11-N12-C13-C14 124°   0.00
2          H18-N1-C2-O3 50°; N1-C2-O3-C4 -158°; C2-O3-C4-F5 -64°; N1-C2-C8-N9 -44°; C11-N12-C13-C14 43°    0.65
3          H18-N1-C2-O3 44°; N1-C2-O3-C4 76°; C2-O3-C4-F5 74°; N1-C2-C8-N9 -21°; C11-N12-C13-C14 40°       2.07
4          H18-N1-C2-O3 59°; N1-C2-O3-C4 -150°; C2-O3-C4-F5 -61°; N1-C2-C8-N9 110°; C11-N12-C13-C14 -8°    3.72
5          H18-N1-C2-O3 -65°; N1-C2-O3-C4 -144°; C2-O3-C4-F5 -54°; N1-C2-C8-N9 -101°; C11-N12-C13-C14 -2°  4.15

FCSCc1ccc(Cl)cc1

conformer  shape                                                relative energy (kcal/mol)
1          F1-C2-S3-C4 66°; C2-S3-C4-C5 59°; S3-C4-C5-C6 75°    0.00
2          F1-C2-S3-C4 71°; C2-S3-C4-C5 -180°; S3-C4-C5-C6 83°  1.53
3          F1-C2-S3-C4 -74°; C2-S3-C4-C5 98°; S3-C4-C5-C6 96°   2.38
4          F1-C2-S3-C4 168°; C2-S3-C4-C5 61°; S3-C4-C5-C6 65°   5.08
5          F1-C2-S3-C4 180°; C2-S3-C4-C5 180°; S3-C4-C5-C6 89°  6.18